Relaxed molecules: calculated positions (Å); atoms in the order of the SMILES, hydrogens last

## CO/C(CCl)=N/COC(F)(F)F

| atom | x (Å) | y (Å) | z (Å) |
| --- | --- | --- | --- |
| C1 | -1.403 | 1.335 | -2.166 |
| O2 | -1.600 | 1.365 | -0.749 |
| C3 | -0.604 | 0.855 | -0.017 |
| C4 | -0.937 | 0.946 | 1.448 |
| Cl5 | 0.034 | 2.220 | 2.233 |
| N6 | 0.436 | 0.381 | -0.564 |
| C7 | 1.482 | -0.150 | 0.258 |
| O8 | 1.817 | -1.472 | -0.193 |
| C9 | 1.158 | -2.462 | 0.415 |
| F10 | 1.480 | -2.572 | 1.712 |
| F11 | -0.174 | -2.307 | 0.378 |
| F12 | 1.461 | -3.599 | -0.181 |
| H13 | -2.300 | 1.776 | -2.588 |
| H14 | -1.274 | 0.311 | -2.506 |
| H15 | -0.521 | 1.912 | -2.432 |
| H16 | -1.982 | 1.209 | 1.567 |
| H17 | -0.729 | 0.012 | 1.959 |
| H18 | 2.387 | 0.429 | 0.100 |
| H19 | 1.268 | -0.187 | 1.326 |

Double bond: C3=N6

Angles: C1–O2–C3 116°, O2–C3–C4 110°, O2–C3–N6 121°, C4–C3–N6 129°, C3–C4–Cl5 111°, C3–N6–C7 119°, N6–C7–O8 109°, C7–O8–C9 115°, O8–C9–F10 112°, O8–C9–F11 113°, O8–C9–F12 109°, F10–C9–F11 106°, F10–C9–F12 108°, F11–C9–F12 108°

## COC(=O)CC(=O)/N=C/[S@@](C)=O

| atom | x (Å) | y (Å) | z (Å) |
| --- | --- | --- | --- |
| C1 | 0.638 | 3.092 | -1.039 |
| O2 | -0.302 | 2.641 | -0.052 |
| C3 | -0.010 | 1.458 | 0.492 |
| O4 | 0.949 | 0.793 | 0.189 |
| C5 | -1.024 | 1.086 | 1.546 |
| C6 | -0.841 | -0.330 | 2.034 |
| O7 | -0.645 | -0.619 | 3.185 |
| N8 | -1.013 | -1.298 | 1.015 |
| C9 | -0.031 | -2.048 | 0.759 |
| S10 | -0.165 | -3.307 | -0.525 |
| C11 | 0.165 | -2.126 | -1.849 |
| O12 | 1.031 | -4.161 | -0.384 |
| H13 | 0.674 | 2.390 | -1.868 |
| H14 | 1.628 | 3.180 | -0.600 |
| H15 | 0.273 | 4.057 | -1.366 |
| H16 | -2.024 | 1.206 | 1.130 |
| H17 | -0.923 | 1.764 | 2.390 |
| H18 | 0.944 | -2.027 | 1.251 |
| H19 | 1.109 | -1.623 | -1.651 |
| H20 | -0.659 | -1.418 | -1.891 |
| H21 | 0.223 | -2.708 | -2.765 |

Double bonds: C3=O4, C6=O7, N8=C9, S10=O12

Angles: C1–O2–C3 115°, O2–C3–O4 124°, O2–C3–C5 111°, O4–C3–C5 125°, C3–C5–C6 112°, C5–C6–O7 124°, C5–C6–N8 113°, O7–C6–N8 123°, C6–N8–C9 117°, N8–C9–S10 120°, C9–S10–C11 93°, C9–S10–O12 106°, C11–S10–O12 107°

## CO/C=C(\C)[Si](C)(C)C

| atom | x (Å) | y (Å) | z (Å) |
| --- | --- | --- | --- |
| C1 | 3.838 | 0.260 | 0.210 |
| O2 | 2.665 | 0.781 | -0.388 |
| C3 | 1.516 | 0.180 | 0.033 |
| C4 | 0.309 | 0.511 | -0.438 |
| C5 | 0.159 | 1.592 | -1.480 |
| Si6 | -1.200 | -0.365 | 0.203 |
| C7 | -2.387 | 0.894 | 0.912 |
| C8 | -0.731 | -1.610 | 1.518 |
| C9 | -2.054 | -1.246 | -1.209 |
| H10 | 4.675 | 0.806 | -0.213 |
| H11 | 3.951 | -0.803 | -0.013 |
| H12 | 3.822 | 0.403 | 1.292 |
| H13 | 1.659 | -0.590 | 0.785 |
| H14 | -0.467 | 1.254 | -2.308 |
| H15 | -0.323 | 2.475 | -1.057 |
| H16 | 1.123 | 1.895 | -1.884 |
| H17 | -3.309 | 0.418 | 1.249 |
| H18 | -2.655 | 1.639 | 0.160 |
| H19 | -1.948 | 1.421 | 1.760 |
| H20 | -0.263 | -1.131 | 2.378 |
| H21 | -1.624 | -2.127 | 1.874 |
| H22 | -0.046 | -2.365 | 1.132 |
| H23 | -2.323 | -0.551 | -2.005 |
| H24 | -2.974 | -1.726 | -0.868 |
| H25 | -1.413 | -2.016 | -1.640 |

Double bond: C3=C4

Angles: C1–O2–C3 114°, O2–C3–C4 123°, C3–C4–C5 121°, C3–C4–Si6 120°, C5–C4–Si6 120°, C4–Si6–C7 109°, C4–Si6–C8 111°, C4–Si6–C9 109°, C7–Si6–C8 110°, C7–Si6–C9 108°, C8–Si6–C9 109°

## NC(=O)CC(=O)SCC(=O)O

| atom | x (Å) | y (Å) | z (Å) |
| --- | --- | --- | --- |
| N1 | 1.220 | -0.558 | -1.791 |
| C2 | 2.136 | -1.113 | -0.971 |
| O3 | 3.146 | -1.660 | -1.365 |
| C4 | 1.879 | -1.026 | 0.538 |
| C5 | 0.510 | -0.539 | 0.916 |
| O6 | -0.466 | -1.244 | 0.985 |
| S7 | 0.425 | 1.222 | 1.170 |
| C8 | -1.357 | 1.348 | 1.247 |
| C9 | -2.025 | 1.012 | -0.066 |
| O10 | -1.477 | 0.769 | -1.109 |
| O11 | -3.356 | 1.037 | 0.074 |
| H12 | 0.384 | -0.092 | -1.476 |
| H13 | 1.401 | -0.618 | -2.777 |
| H14 | 2.652 | -0.377 | 0.948 |
| H15 | 2.017 | -2.029 | 0.934 |
| H16 | -1.605 | 2.373 | 1.517 |
| H17 | -1.750 | 0.685 | 2.013 |
| H18 | -3.735 | 0.814 | -0.786 |

Double bonds: C2=O3, C5=O6, C9=O10

Angles: N1–C2–O3 124°, N1–C2–C4 117°, O3–C2–C4 119°, C2–C4–C5 115°, C4–C5–O6 124°, C4–C5–S7 114°, O6–C5–S7 122°, C5–S7–C8 97°, S7–C8–C9 113°, C8–C9–O10 127°, C8–C9–O11 110°, O10–C9–O11 123°